Electron affinities of radicals, computed (isolated molecules, 298.15 K, ±0.5 kcal/mol)

radical                          anion                             electron affinity (kcal/mol)
[O]CCOC(=O)NCC1CC1               O=C(NCC1CC1)OCC[O-]               46.9
O=C([N]CC1CC1)OCCc1ccccc1        O=C([N-]CC1CC1)OCCc1ccccc1        64.8
O=C(NCBr)OC[S]                   O=C(NCBr)OC[S-]                   68.3
O=C([N]CC1CC1)OCCO               O=C([N-]CC1CC1)OCCO               71.8
O=C([N]CC1CC1)OCC(F)(F)F         O=C([N-]CC1CC1)OCC(F)(F)F         71.9
O=C([N]CC1CC1)OCBr               O=C([N-]CC1CC1)OCBr               73.0
O=C([N]CC(F)(F)F)OCc1ccccc1      O=C([N-]CC(F)(F)F)OCc1ccccc1      77.0
O=C([N]CC(F)(F)F)OCO             O=C([N-]CC(F)(F)F)OCO             82.1
O=C([N]CC(F)(F)F)OCBr            O=C([N-]CC(F)(F)F)OCBr            83.1
O=C([N]CC(F)(F)F)OC[N+](=O)[O-]  O=C([N-]CC(F)(F)F)OC[N+](=O)[O-]  88.6
O=C([N]CBr)OC[N+](=O)[O-]        O=C([N-]CBr)OC[N+](=O)[O-]        92.3